Computed tautomeric equilibria (isolated molecules, 298.15 K, machine-learned potential, ±1.5 kJ/mol):

tautomer A: tautomer B, ΔH (A to B) (kJ/mol), ΔG (A to B) (kJ/mol), B at equilibrium (%)
- CC(C)c1cc(=S)o[nH]1: CC(C)c1cc(S)on1, -39.8, -45.3, >99
- CC(C)C1=NOC(=S)C1: CC(C)c1cc(S)on1, -24.2, -28.1, >99
- CCc1cc(=S)[nH]o1: CCc1cc(S)no1, -35.8, -37.3, >99
- COc1cc(=N)[nH]o1: COc1cc(N)no1, -71.8, -72.5, >99
- COc1cc(=N)o[nH]1: COc1cc(N)on1, -70.2, -71.2, >99
- COC1=NOC(=N)C1: COc1cc(N)on1, -27.6, -27.7, >99